**Reaction thermochemistry, computed (isolated molecules, 298.15 K, machine-learned potential, ±0.03 eV)**

reaction: reaction enthalpy (eV)
C=CCN(C(=O)O)c1cccs1 + O ⇌ CC(O)CN(C(=O)O)c1cccs1: -0.568